Acidities, calculated (isolated molecules, 298.15 K, machine-learned potential, ±2 kJ/mol)

N#CCC(=O)C=CCO

ion formed,atom,deprotonation enthalpy (kJ/mol)
N#C[CH-]C(=O)C=CCO,C,1365.9
N#CCC(=O)C=CC[O-],O,1494.1

N#CCC(O)C=CC=O

ion formed,atom,deprotonation enthalpy (kJ/mol)
N#CCC([O-])C=CC=O,O,1450.0
N#C[CH-]C(O)C=CC=O,C,1468.3

NC(=O)C(=O)C=CCO

ion formed,atom,deprotonation enthalpy (kJ/mol)
[NH-]C(=O)C(=O)C=CCO,N,1464.1
NC(=O)C(=O)C=CC[O-],O,1517.1

NC(=O)C(O)C=CC=O

ion formed,atom,deprotonation enthalpy (kJ/mol)
NC(=O)[C-](O)C=CC=O,C,1370.1
[NH-]C(=O)C(O)C=CC=O,N,1433.9
NC(=O)C([O-])C=CC=O,O,1453.1